Computed conformers of CP(C)[C@H]1CCC[C@]2(NO)C[C@](F)(CN)CC[C@H]2[C@H]1O (gas phase, atoms numbered as in the SMILES, hydrogens last, machine-learned potential, ±0.1 kcal/mol)

| conformer | shape | relative energy (kcal/mol) |
| --- | --- | --- |
| 1 | C1-P2-C4-C5 173°; C7-C8-N9-O10 -58°; C8-N9-O10-H35 119°; C11-C12-C14-N15 175°; C12-C14-N15-H40 -66°; C7 on C8 equatorial; N9 on C8 axial; F13 on C12 axial; C14 on C12 equatorial; C19 on C18 equatorial | 0.00 |
| 2 | C1-P2-C4-C5 -61°; C7-C8-N9-O10 -57°; C8-N9-O10-H35 120°; C11-C12-C14-N15 52°; C12-C14-N15-H40 -81°; C7 on C8 equatorial; N9 on C8 axial; F13 on C12 axial; C14 on C12 equatorial; C19 on C18 equatorial | 2.20 |
| 3 | C1-P2-C4-C5 173°; C7-C8-N9-O10 -58°; C8-N9-O10-H35 120°; C11-C12-C14-N15 -178°; C12-C14-N15-H40 -154°; C7 on C8 equatorial; N9 on C8 axial; F13 on C12 axial; C14 on C12 equatorial; C19 on C18 equatorial | 2.23 |
| 4 | C1-P2-C4-C5 -40°; C7-C8-N9-O10 160°; C8-N9-O10-H35 83°; C11-C12-C14-N15 177°; C12-C14-N15-H40 -68°; C7 on C8 equatorial; N9 on C8 axial; F13 on C12 axial; C14 on C12 equatorial; C19 on C18 equatorial; hydrogen bond O20-H···O10 1.85 Å | 3.02 |
| 5 | C1-P2-C4-C5 -165°; C7-C8-N9-O10 160°; C8-N9-O10-H35 83°; C11-C12-C14-N15 60°; C12-C14-N15-H40 54°; C7 on C8 equatorial; N9 on C8 axial; F13 on C12 axial; C14 on C12 equatorial; C19 on C18 equatorial; hydrogen bond O20-H···O10 1.85 Å | 3.56 |